Geometry, calculated (isolated molecules, Å, at the energy minimum):

23
C8H8ClN5O
N -0.5645 -1.4526 -3.0166
Cl 2.8201 1.1848 2.6570
N 2.7821 -0.4699 0.5221
N -0.7654 1.9116 2.7510
H -3.1291 -2.3536 -1.1719
C -1.1713 -1.4445 -1.7869
N -2.4015 -2.5102 -3.1755
C 2.5974 0.8588 -0.1008
C 0.5298 0.3923 1.4469
C -0.0981 -0.2792 0.3074
H 2.1439 -1.1401 0.1037
C -0.1145 1.7298 1.6750
C -0.5914 -0.8123 -0.6570
O -1.3067 3.1986 2.7893
H 0.3806 -0.2073 2.3470
C 2.0324 0.5394 1.2204
H 1.9129 0.9377 -0.9354
C -2.3597 -2.1277 -1.8853
H -1.7415 3.2176 3.6444
H 3.4952 1.4556 -0.1468
H -3.1099 -3.0350 -3.6570
N -1.3162 -2.1002 -3.8509
H -0.0245 2.5062 0.9198
SMILES: O/N=C/[C@@H](C#Cc1c[nH]nn1)[C@]1(Cl)CN1